# Computed reaction energies (isolated molecules, 298.15 K, ±0.03 eV)

reaction: type | heat of reaction (eV) | ΔG (eV)
- C[Si](C)(C)c1cn[nH]c1 + ClCl (chlorine) -> C[Si](C)(C)c1cn[nH]c1Cl + Cl (hydrogen chloride): chlorination of the aromatic ring | -1.195 | -1.161
- C[Si](C)(C)c1cn[nH]c1 + ClCl (chlorine) -> C[Si](C)(C)c1c[nH]nc1Cl + Cl (hydrogen chloride): chlorination of the aromatic ring | -1.266 | -1.230
- C[Si](C)(C)c1cn[nH]c1 + ClCl (chlorine) -> C[Si](C)(CCl)c1cn[nH]c1 + Cl (hydrogen chloride): chlorination of a saturated carbon | -1.129 | -1.100
- C[Si](C)(C)c1cn[nH]c1 + O[N+](=O)[O-] (nitric acid) -> C[Si](C)(C)c1c[nH]nc1[N+](=O)[O-] + O (water): nitration of the aromatic ring with nitric acid | -1.252 | -1.160
- OCCCCCCC1CC1 + C (methane) -> CC1CC1 (methylcyclopropane) + CCCCCCO: exchange of groups with methane | 0.130 | 0.032
- OCCCCCCC1CC1 + ClCl (chlorine) -> OCCCCC(Cl)CC1CC1 + Cl (hydrogen chloride): chlorination of a saturated carbon | -1.410 | -1.372
- OCCCCCCC1CC1 -> O=CCCCCCC1CC1 + [H][H] (hydrogen): loss of hydrogen from the alcohol | 0.700 | 0.336
- OCCCCCCC1CC1 + C (methane) -> CCCCC1CC1 + CCCO (1-propanol): exchange of groups with methane | 0.117 | 0.019